Enthalpies of homolysis, calculated (isolated molecules, 298.15 K, some bonds left out, machine-learned potential, ±1.9 kJ/mol)

**O=C(Cc1ccccc1)CP(=O)(O)O**

| bond | radicals formed | enthalpy of homolysis (kJ/mol) |
| --- | --- | --- |
| O-P | O=C(Cc1ccccc1)C[P](=O)O + [OH] (hydroxyl radical) | 510.2 |
| O-H | [O]P(=O)(O)CC(=O)Cc1ccccc1 + [H] (hydrogen atom) | 483.4 |
| C-H | O=C(Cc1cc[c]cc1)CP(=O)(O)O + [H] (hydrogen atom) | 473.2 |
| C-H | O=C(Cc1c[c]ccc1)CP(=O)(O)O + [H] (hydrogen atom) | 472.2 |
| C-H | O=C(Cc1[c]cccc1)CP(=O)(O)O + [H] (hydrogen atom) | 471.8 |
| C-C | [CH2]C(=O)CP(=O)(O)O + [c]1ccccc1 (phenyl radical) | 406.9 |
| C-H | O=C([CH]P(=O)(O)O)Cc1ccccc1 + [H] (hydrogen atom) | 400.8 |
| C-P | [CH2]C(=O)Cc1ccccc1 + O=[P](O)O | 370.2 |
| C-C | O=[C]Cc1ccccc1 + [CH2]P(=O)(O)O | 362.4 |
| C-H | O=C([CH]c1ccccc1)CP(=O)(O)O + [H] (hydrogen atom) | 350.8 |
| C-C | O=[C]CP(=O)(O)O + [CH2]c1ccccc1 (benzyl radical) | 315.5 |

**CCC#[N+][O-]**

| bond | radicals formed | enthalpy of homolysis (kJ/mol) |
| --- | --- | --- |
| C-H | [CH2]CC#[N+][O-] + [H] (hydrogen atom) | 430.6 |
| C-C | [CH2]C (ethyl radical) + [C]#[N+][O-] | 402.3 |
| C-H | C[CH]C#[N+][O-] + [H] (hydrogen atom) | 363.0 |
| C-C | [CH3] (methyl radical) + [CH2]C#[N+][O-] | 321.6 |

**NCc1cocc1F**

| bond | radicals formed | enthalpy of homolysis (kJ/mol) |
| --- | --- | --- |
| C-F | NCc1[c]coc1 + [F] (fluorine atom) | 532.6 |
| C-H | NCc1co[c]c1F + [H] (hydrogen atom) | 508.7 |
| C-H | NCc1[c]occ1F + [H] (hydrogen atom) | 501.2 |
| C-C | [CH2]N + Fc1[c]coc1 | 435.8 |
| N-H | [NH]Cc1cocc1F + [H] (hydrogen atom) | 419.5 |
| C-H | N[CH]c1cocc1F + [H] (hydrogen atom) | 345.7 |
| C-N | [NH2] (amino radical) + [CH2]c1cocc1F | 311.6 |

**C#CCN(C(=O)O)C(C)(C)C**

| bond | radicals formed | enthalpy of homolysis (kJ/mol) |
| --- | --- | --- |
| C-H | [C]#CCN(C(=O)O)C(C)(C)C + [H] (hydrogen atom) | 556.9 |
| C-C | [C]#C + [CH2]N(C(=O)O)C(C)(C)C | 487.1 |
| O-H | C#CCN(C([O])=O)C(C)(C)C + [H] (hydrogen atom) | 448.7 |
| C-O | C#CCN([C]=O)C(C)(C)C + [OH] (hydroxyl radical) | 441.0 |
| C-H | C#CCN(C(=O)O)C([CH2])(C)C + [H] (hydrogen atom) | 430.3 |
| C-N | C#CC[N]C(C)(C)C + O=[C]O | 394.6 |
| C-N | C#CC[N]C(=O)O + C[C](C)C (tert-butyl radical) | 367.4 |
| C-H | C#C[CH]N(C(=O)O)C(C)(C)C + [H] (hydrogen atom) | 365.1 |
| C-C | C#CCN([C](C)C)C(=O)O + [CH3] (methyl radical) | 346.3 |
| C-N | C#C[CH2] + CC(C)(C)[N]C(=O)O | 309.2 |

**C=C(C)C=[O+][O-]**

| bond | radicals formed | enthalpy of homolysis (kJ/mol) |
| --- | --- | --- |
| C-H | [CH]=C(C)C=[O+][O-] + [H] (hydrogen atom) | 463.2 |
| C-H | C=C(C)[C]=[O+][O-] + [H] (hydrogen atom) | 460.5 |
| C-H | [CH2]C(=C)C=[O+][O-] + [H] (hydrogen atom) | 383.0 |
| C-C | C=[C]C=[O+][O-] + [CH3] (methyl radical) | 315.3 |

**ClCc1ccno1**

| bond | radicals formed | enthalpy of homolysis (kJ/mol) |
| --- | --- | --- |
| C-H | ClCc1[c]cno1 + [H] (hydrogen atom) | 511.0 |
| C-H | ClCc1c[c]no1 + [H] (hydrogen atom) | 489.3 |
| C-C | [CH2]Cl + [c]1ccno1 | 447.5 |
| C-H | Cl[CH]c1ccno1 + [H] (hydrogen atom) | 360.7 |
| C-Cl | [Cl] (chlorine atom) + [CH2]c1ccno1 | 287.9 |

**Brc1cccc(NCc2ccccc2)c1**

| bond | radicals formed | enthalpy of homolysis (kJ/mol) |
| --- | --- | --- |
| C-H | Brc1[c]ccc(NCc2ccccc2)c1 + [H] (hydrogen atom) | 481.4 |
| C-H | Brc1[c]c(NCc2ccccc2)ccc1 + [H] (hydrogen atom) | 477.5 |
| C-H | Brc1cc[c]c(NCc2ccccc2)c1 + [H] (hydrogen atom) | 475.6 |
| C-H | Brc1cccc(NCc2cc[c]cc2)c1 + [H] (hydrogen atom) | 472.6 |
| C-H | Brc1cccc(NCc2[c]cccc2)c1 + [H] (hydrogen atom) | 470.8 |
| C-H | Brc1cccc(NCc2c[c]ccc2)c1 + [H] (hydrogen atom) | 470.6 |
| C-H | Brc1c[c]cc(NCc2ccccc2)c1 + [H] (hydrogen atom) | 470.6 |
| C-N | Brc1c[c]ccc1 + [NH]Cc1ccccc1 | 426.0 |
| C-C | [CH2]Nc1cccc(Br)c1 + [c]1ccccc1 (phenyl radical) | 394.2 |
| N-H | Brc1cccc([N]Cc2ccccc2)c1 + [H] (hydrogen atom) | 378.0 |
| C-Br | [Br] (bromine atom) + [c]1cccc(NCc2ccccc2)c1 | 344.9 |
| C-H | Brc1cccc(N[CH]c2ccccc2)c1 + [H] (hydrogen atom) | 337.0 |
| C-N | [NH]c1cccc(Br)c1 + [CH2]c1ccccc1 (benzyl radical) | 260.1 |